Calculated reaction enthalpies from bond strengths (gas phase, 298.15 K, bond dissociation enthalpies in kJ/mol, machine-learned potential, ±2 kJ/mol)

O=C(O)CC1C=CC=CC=C1 + chlorine (ClCl) → O=C(O)CCl + ClC1C=CC=CC=C1: ΔH -67.8 kJ/mol
  broken: C-C in O=C(O)CC1C=CC=CC=C1 249.4, Cl-Cl in chlorine (ClCl) 242.0
  formed: C-Cl in O=C(O)CCl 317.5, C-Cl in ClC1C=CC=CC=C1 241.7

OCCC1C=CC=CC=C1 + bromine (BrBr) → BrC1C=CC=CC=C1 + OCCBr: ΔH -31.8 kJ/mol
  broken: C-C in OCCC1C=CC=CC=C1 266.5, Br-Br in bromine (BrBr) 192.5
  formed: C-Br in BrC1C=CC=CC=C1 188.1, C-Br in OCCBr 302.7